Calculated bond dissociation enthalpies (gas phase, 298.15 K, machine-learned potential, ±0.5 kcal/mol)

CN(C)C12CCCC1CCO2

bond: radicals formed, bond dissociation enthalpy (kcal/mol)
- C-N: methyl radical ([CH3]) + C[N]C12CCCC1CCO2, 78.7
- C-N: C[N]C + C1C[C]2OCCC2C1, 80.8
- C-H: [CH2]N(C)C12CCCC1CCO2 + hydrogen atom ([H]), 93.8
- C-H: CN(C)C12[CH]CCC1CCO2 + hydrogen atom ([H]), 99.3
- C-H: CN(C)C12C[CH]CC1CCO2 + hydrogen atom ([H]), 98.4
- C-H: CN(C)C12CC[CH]C1CCO2 + hydrogen atom ([H]), 97.1
- C-H: CN(C)C12CCC[C]1CCO2 + hydrogen atom ([H]), 99.3
- C-H: CN(C)C12CCCC1[CH]CO2 + hydrogen atom ([H]), 99.4
- C-H: CN(C)C12CCCC1C[CH]O2 + hydrogen atom ([H]), 92.7

CCc1nc(OC(C)=O)c[nH]1

- C-C: methyl radical ([CH3]) + [CH2]c1nc(OC(C)=O)c[nH]1, 77.0
- C-C: ethyl radical ([CH2]C) + CC(=O)Oc1c[nH][c]n1, 109.5
- C-O: CCc1n[c]c[nH]1 + CC([O])=O, 105.6
- C-O: CCc1nc([O])c[nH]1 + acetyl radical (C[C]=O), 70.2
- C-C: CCc1nc(O[C]=O)c[nH]1 + methyl radical ([CH3]), 94.5
- C-H: [CH2]Cc1nc(OC(C)=O)c[nH]1 + hydrogen atom ([H]), 101.3
- C-H: C[CH]c1nc(OC(C)=O)c[nH]1 + hydrogen atom ([H]), 86.2
- C-H: [CH2]C(=O)Oc1c[nH]c(CC)n1 + hydrogen atom ([H]), 98.0
- C-H: CCc1nc(OC(C)=O)[c][nH]1 + hydrogen atom ([H]), 121.7
- N-H: CCC1=NC(OC(C)=O)=C[N]1 + hydrogen atom ([H]), 89.9

C=CCOC(C=C)c1ccc(C#N)cc1

- C-C: vinyl radical ([CH]=C) + [CH2]OC(C=C)c1ccc(C#N)cc1, 98.0
- C-O: allyl radical ([CH2]C=C) + C=CC([O])c1ccc(C#N)cc1, 72.9
- C-O: C=CC[O] + C=C[CH]c1ccc(C#N)cc1, 64.8
- C-C: C=CCO[CH]c1ccc(C#N)cc1 + vinyl radical ([CH]=C), 83.4
- C-C: C=C[CH]OCC=C + N#Cc1cc[c]cc1, 85.5
- C-C: C=CCOC(C=C)c1cc[c]cc1 + [C]#N, 134.0
- C-H: [CH]=CCOC(C=C)c1ccc(C#N)cc1 + hydrogen atom ([H]), 111.6
- C-H: C=[C]COC(C=C)c1ccc(C#N)cc1 + hydrogen atom ([H]), 109.4
- C-H: C=C[CH]OC(C=C)c1ccc(C#N)cc1 + hydrogen atom ([H]), 81.5
- C-H: C=CCO[C](C=C)c1ccc(C#N)cc1 + hydrogen atom ([H]), 76.4
- C-H: C=[C]C(OCC=C)c1ccc(C#N)cc1 + hydrogen atom ([H]), 110.0
- C-H: [CH]=CC(OCC=C)c1ccc(C#N)cc1 + hydrogen atom ([H]), 111.8
- C-H: C=CCOC(C=C)c1[c]cc(C#N)cc1 + hydrogen atom ([H]), 113.5
- C-H: C=CCOC(C=C)c1c[c]c(C#N)cc1 + hydrogen atom ([H]), 114.4

C=CCCC(C)[N+](=O)[O-]

- C-C: vinyl radical ([CH]=C) + [CH2]CC(C)[N+](=O)[O-], 101.2
- C-C: allyl radical ([CH2]C=C) + [CH2]C(C)[N+](=O)[O-], 77.1
- C-C: [CH2]CC=C + C[CH][N+](=O)[O-], 87.8
- C-C: C=CCC[CH][N+](=O)[O-] + methyl radical ([CH3]), 88.6
- C-H: [CH]=CCCC(C)[N+](=O)[O-] + hydrogen atom ([H]), 111.6
- C-H: C=[C]CCC(C)[N+](=O)[O-] + hydrogen atom ([H]), 107.9
- C-H: C=C[CH]CC(C)[N+](=O)[O-] + hydrogen atom ([H]), 86.4
- C-H: C=CC[CH]C(C)[N+](=O)[O-] + hydrogen atom ([H]), 99.9
- C-H: C=CCC[C](C)[N+](=O)[O-] + hydrogen atom ([H]), 94.0
- C-H: [CH2]C(CCC=C)[N+](=O)[O-] + hydrogen atom ([H]), 103.0
- C-N: C=CCC[CH]C + O=[N+][O-], 63.6